Effects of one substituent (calculated, isolated molecules, 298.15 K, machine-learned potential, ±0.6 kcal/mol)

**Bond dissociation enthalpy**

substituent: molecule; product; bond dissociation enthalpy (kcal/mol)
hydroxy: NC(=O)c1ccc(O)nn1; NC(=O)c1c[c]c(O)nn1 + [H]; 113.7
acetamido: CC(=O)Nc1ccc(C(N)=O)nn1; CC(=O)Nc1[c]cc(C(N)=O)nn1 + [H]; 113.2
benzyl: NC(=O)c1ccc(Cc2ccccc2)nn1; NC(=O)c1c[c]c(Cc2ccccc2)nn1 + [H]; 111.9
hydroxymethyl: NC(=O)c1ccc(CO)nn1; NC(=O)c1c[c]c(CO)nn1 + [H]; 112.1
methyl: Cc1ccc(C(N)=O)nn1; Cc1[c]cc(C(N)=O)nn1 + [H]; 111.4
dimethylamino: CN(C)c1ccc(C(N)=O)nn1; CN(C)c1[c]cc(C(N)=O)nn1 + [H]; 109.5
isopropyl: CC(C)c1ccc(C(N)=O)nn1; CC(C)c1[c]cc(C(N)=O)nn1 + [H]; 111.1
chloro: NC(=O)c1ccc(Cl)nn1; NC(=O)c1c[c]c(Cl)nn1 + [H]; 113.4
methylsulfonyl: CS(=O)(=O)c1ccc(C(N)=O)nn1; CS(=O)(=O)c1[c]cc(C(N)=O)nn1 + [H]; 114.8
nitro: NC(=O)c1ccc([N+](=O)[O-])nn1; NC(=O)c1c[c]c([N+](=O)[O-])nn1 + [H]; 114.6
carbamoyl: NC(=O)c1ccc(C(N)=O)nn1; NC(=O)c1[c]cc(C(N)=O)nn1 + [H]; 115.0
carboxy: NC(=O)c1ccc(C(=O)O)nn1; NC(=O)c1c[c]c(C(=O)O)nn1 + [H]; 115.2

substituent: molecule; product; bond dissociation enthalpy (kcal/mol)
methoxycarbonyl: COC(=O)CNC(=O)c1cccc(C(C)=O)c1; COC(=O)CN[C]=O + CC(=O)c1c[c]ccc1; 102.3
mercapto: CC(=O)c1cccc(C(=O)NCS)c1; CC(=O)c1c[c]ccc1 + O=[C]NCS; 102.8
acetoxy: CC(=O)OCNC(=O)c1cccc(C(C)=O)c1; CC(=O)OCN[C]=O + CC(=O)c1c[c]ccc1; 102.1
methylthio: CSCNC(=O)c1cccc(C(C)=O)c1; CSCN[C]=O + CC(=O)c1c[c]ccc1; 101.7
nitro: CC(=O)c1cccc(C(=O)NC[N+](=O)[O-])c1; CC(=O)c1c[c]ccc1 + O=[C]NC[N+](=O)[O-]; 104.1
trifluoromethyl: CC(=O)c1cccc(C(=O)NCC(F)(F)F)c1; CC(=O)c1c[c]ccc1 + O=[C]NCC(F)(F)F; 102.5
vinyl: C=CCNC(=O)c1cccc(C(C)=O)c1; C=CCN[C]=O + CC(=O)c1c[c]ccc1; 101.5
methyl: CCNC(=O)c1cccc(C(C)=O)c1; CCN[C]=O + CC(=O)c1c[c]ccc1; 101.5
methoxy: COCNC(=O)c1cccc(C(C)=O)c1; COCN[C]=O + CC(=O)c1c[c]ccc1; 101.2
amino: CC(=O)c1cccc(C(=O)NCN)c1; CC(=O)c1c[c]ccc1 + NCN[C]=O; 101.6
aminomethyl: CC(=O)c1cccc(C(=O)NCCN)c1; CC(=O)c1c[c]ccc1 + NCCN[C]=O; 101.6
carboxy: CC(=O)c1cccc(C(=O)NCC(=O)O)c1; CC(=O)c1c[c]ccc1 + O=[C]NCC(=O)O; 102.4

**Proton affinity**

substituent: molecule; product; proton affinity (kcal/mol)
methylthio: CSc1cccc(S(=O)(=O)NCC2CC2)c1; CSc1cccc(S(=O)(=[OH+])NCC2CC2)c1; 201.8
methylsulfonyl: CS(=O)(=O)c1cccc(S(=O)(=O)NCC2CC2)c1; CS(=O)(=O)c1cccc(S(=O)(=[OH+])NCC2CC2)c1; 195.8
isopropyl: CC(C)c1cccc(S(=O)(=O)NCC2CC2)c1; CC(C)c1cccc(S(=O)(=[OH+])NCC2CC2)c1; 202.9
methyl: Cc1cccc(S(=O)(=O)NCC2CC2)c1; Cc1cccc(S(=O)(=[OH+])NCC2CC2)c1; 202.6
acetoxy: CC(=O)Oc1cccc(S(=O)(=O)NCC2CC2)c1; CC(=O)Oc1cccc(S(=O)(=[OH+])NCC2CC2)c1; 200.3
formyl: O=Cc1cccc(S(=O)(=O)NCC2CC2)c1; O=Cc1cccc(S(=O)(=[OH+])NCC2CC2)c1; 196.9
cyano: N#Cc1cccc(S(=O)(=O)NCC2CC2)c1; N#Cc1cccc(S(=O)(=[OH+])NCC2CC2)c1; 193.3
carboxy: O=C(O)c1cccc(S(=O)(=O)NCC2CC2)c1; O=C(O)c1cccc(S(=O)(=[OH+])NCC2CC2)c1; 198.1
hydroxy: O=S(=O)(NCC1CC1)c1cccc(O)c1; O=S(=[OH+])(NCC1CC1)c1cccc(O)c1; 201.5
aminomethyl: NCc1cccc(S(=O)(=O)NCC2CC2)c1; NCc1cccc(S(=O)(=[OH+])NCC2CC2)c1; 204.2
mercapto: O=S(=O)(NCC1CC1)c1cccc(S)c1; O=S(=[OH+])(NCC1CC1)c1cccc(S)c1; 199.3
dimethylamino: CN(C)c1cccc(S(=O)(=O)NCC2CC2)c1; CN(C)c1cccc(S(=O)(=[OH+])NCC2CC2)c1; 206.4